Deprotonation enthalpies, computed (isolated molecules, 298.15 K, machine-learned potential, ±0.5 kcal/mol)

CC(=O)CC(C)(C)O:

ion formed            atom  deprotonation enthalpy (kcal/mol)
[CH2-]C(=O)CC(C)(C)O  C     355.1
CC(=O)[CH-]C(C)(C)O   C     356.3
CC(=O)CC(C)(C)[O-]    O     365.3

CC(=O)NC(C)(C)C:

ion formed            atom  deprotonation enthalpy (kcal/mol)
CC(=O)[N-]C(C)(C)C    N     359.7
[CH2-]C(=O)NC(C)(C)C  C     376.8